Calculated forces (±0.2 kcal/mol/Å), one bond to hydrogen stretched or pressed. Atoms in the order of the SMILES, hydrogens last

molecule,bond,relaxed length (Å),length (Å),"force on H, away from its neighbour (kcal/mol/Å)",energy above the relaxed shape (kcal/mol)
OCc1ccc(C2CC2)o1,C7–H16,1.081,1.405,-106.0,23.4
CC(=O)/C=C\CC(C)(C)C,C8–H18,1.091,1.005,84.4,3.4
O/C(=C/c1cccs1)COC(F)(F)F,C3–H16,1.083,0.996,89.7,3.6
N#CC[C@H]1C[C@H]1/C=C\c1ccccc1,C11–H24,1.080,1.405,-109.7,24.0
N#CCCC(O)O,C3–H9,1.088,1.198,-62.1,3.8
N[C@H](Br)CC[N+](=O)[O-],N1–H10,1.009,0.888,187.2,9.9